Conformers (computed, gas phase, atoms numbered as in the SMILES, hydrogens last, from a machine-learned potential, ±0.1 kcal/mol)

N#C[C@H]1N[C@@H]1CCO

| conformer | shape | relative energy (kcal/mol) |
| --- | --- | --- |
| 1 | N4-C5-C6-C7 65°; C5-C6-C7-O8 -72°; C6-C7-O8-H16 40°; hydrogen bond O8-H···N4 2.10 Å | 0.00 |
| 2 | N4-C5-C6-C7 79°; C5-C6-C7-O8 62°; C6-C7-O8-H16 -177° | 0.26 |
| 3 | N4-C5-C6-C7 -155°; C5-C6-C7-O8 65°; C6-C7-O8-H16 -177° | 0.70 |
| 4 | N4-C5-C6-C7 81°; C5-C6-C7-O8 60°; C6-C7-O8-H16 72° | 0.83 |
| 5 | N4-C5-C6-C7 -159°; C5-C6-C7-O8 -62°; C6-C7-O8-H16 -73° | 1.50 |

COC[C@H]1C[C@H]1/C=C(/OC(F)(F)F)c1csnn1

| conformer | shape | relative energy (kcal/mol) |
| --- | --- | --- |
| 1 | C1-O2-C3-C4 178°; O2-C3-C4-C5 -145°; C5-C6-C7-C8 -157°; C7-C8-O9-C10 79°; C8-O9-C10-F11 171° | 0.00 |
| 2 | C1-O2-C3-C4 -178°; O2-C3-C4-C5 -19°; C5-C6-C7-C8 -151°; C7-C8-O9-C10 -82°; C8-O9-C10-F11 -173° | 0.24 |
| 3 | C1-O2-C3-C4 -70°; O2-C3-C4-C5 -145°; C5-C6-C7-C8 154°; C7-C8-O9-C10 -88°; C8-O9-C10-F11 -54° | 0.99 |
| 4 | C1-O2-C3-C4 -69°; O2-C3-C4-C5 -145°; C5-C6-C7-C8 151°; C7-C8-O9-C10 19°; C8-O9-C10-F11 171° | 1.55 |
| 5 | C1-O2-C3-C4 179°; O2-C3-C4-C5 -148°; C5-C6-C7-C8 -52°; C7-C8-O9-C10 -75°; C8-O9-C10-F11 -47° | 2.58 |

COC[C@H]1C[C@H]1/C=C(\OC(F)(F)F)c1csnn1

| conformer | shape | relative energy (kcal/mol) |
| --- | --- | --- |
| 1 | C1-O2-C3-C4 -171°; O2-C3-C4-C5 -16°; C5-C6-C7-C8 -162°; C7-C8-O9-C10 -91°; C8-O9-C10-F11 -179° | 0.00 |
| 2 | C1-O2-C3-C4 179°; O2-C3-C4-C5 -146°; C5-C6-C7-C8 -151°; C7-C8-O9-C10 -92°; C8-O9-C10-F11 -59° | 0.16 |
| 3 | C1-O2-C3-C4 -69°; O2-C3-C4-C5 -143°; C5-C6-C7-C8 -48°; C7-C8-O9-C10 -88°; C8-O9-C10-F11 -60° | 2.86 |
| 4 | C1-O2-C3-C4 -168°; O2-C3-C4-C5 -22°; C5-C6-C7-C8 -50°; C7-C8-O9-C10 -88°; C8-O9-C10-F11 -60° | 3.18 |
| 5 | C1-O2-C3-C4 -69°; O2-C3-C4-C5 93°; C5-C6-C7-C8 -43°; C7-C8-O9-C10 -88°; C8-O9-C10-F11 60° | 3.21 |

COC[C@H]1C[C@@H]1/C=C(/OC(F)(F)F)c1csnn1

| conformer | shape | relative energy (kcal/mol) |
| --- | --- | --- |
| 1 | C1-O2-C3-C4 67°; O2-C3-C4-C5 -161°; C5-C6-C7-C8 155°; C7-C8-O9-C10 -85°; C8-O9-C10-F11 -53° | 0.00 |
| 2 | C1-O2-C3-C4 178°; O2-C3-C4-C5 84°; C5-C6-C7-C8 150°; C7-C8-O9-C10 -83°; C8-O9-C10-F11 -174° | 0.54 |
| 3 | C1-O2-C3-C4 179°; O2-C3-C4-C5 -153°; C5-C6-C7-C8 146°; C7-C8-O9-C10 -83°; C8-O9-C10-F11 -55° | 0.65 |
| 4 | C1-O2-C3-C4 -70°; O2-C3-C4-C5 94°; C5-C6-C7-C8 150°; C7-C8-O9-C10 -83°; C8-O9-C10-F11 -172° | 1.11 |
| 5 | C1-O2-C3-C4 -69°; O2-C3-C4-C5 -140°; C5-C6-C7-C8 172°; C7-C8-O9-C10 -97°; C8-O9-C10-F11 -55° | 1.37 |

c1cc(CC2CCNCC2)c2conc2c1

| conformer | shape | relative energy (kcal/mol) |
| --- | --- | --- |
| 1 | C2-C3-C4-C5 -74°; C3-C4-C5-C6 -63°; C4 on C5 axial | 0.00 |
| 2 | C2-C3-C4-C5 -74°; C3-C4-C5-C6 174°; C4 on C5 axial | 0.68 |
| 3 | C2-C3-C4-C5 -91°; C3-C4-C5-C6 63°; C4 on C5 axial | 3.04 |
| 4 | C2-C3-C4-C5 -109°; C3-C4-C5-C6 -172° | 3.70 |
| 5 | C2-C3-C4-C5 110°; C3-C4-C5-C6 -58° | 4.10 |

O=C(N[C@H]1C[C@H]2CCCO[C@@H]21)c1cc2ccccc2cn1

| conformer | shape | relative energy (kcal/mol) |
| --- | --- | --- |
| 1 | O1-C2-N3-C4 -1°; C2-N3-C4-C5 116°; O1-C2-C12-C13 1°; C5 on C6 equatorial; C4 on C11 equatorial | 0.00 |
| 2 | O1-C2-N3-C4 0°; C2-N3-C4-C5 90°; O1-C2-C12-C13 1°; C5 on C6 equatorial; C4 on C11 equatorial | 0.08 |
| 3 | O1-C2-N3-C4 1°; C2-N3-C4-C5 108°; O1-C2-C12-C13 1° | 3.97 |
| 4 | O1-C2-N3-C4 1°; C2-N3-C4-C5 -51°; O1-C2-C12-C13 0°; hydrogen bond N3-H···N21 2.15 Å | 4.09 |